Conformers, calculated (gas phase, atoms numbered as in the SMILES, hydrogens last, machine-learned potential, ±0.004 eV)

O=CNC(=O)NC1CCC1

conformer: shape | energy above the lowest (eV)
1: O1-C2-N3-C4 0°; C2-N3-C4-O5 -180°; N3-C4-N6-C7 -180°; C4-N6-C7-C8 -54°; hydrogen bond N6-H···O1 1.91 Å | 0.000
2: O1-C2-N3-C4 0°; C2-N3-C4-O5 -179°; N3-C4-N6-C7 -180°; C4-N6-C7-C8 -172°; hydrogen bond N6-H···O1 1.94 Å | 0.050
3: O1-C2-N3-C4 179°; C2-N3-C4-O5 1°; N3-C4-N6-C7 -179°; C4-N6-C7-C8 54° | 0.192
4: O1-C2-N3-C4 178°; C2-N3-C4-O5 -1°; N3-C4-N6-C7 -3°; C4-N6-C7-C8 178° | 0.205

O=CNC(=O)NCC(=O)O

1: O1-C2-N3-C4 2°; C2-N3-C4-O5 176°; N3-C4-N6-C7 171°; C4-N6-C7-C8 -79°; N6-C7-C8-O9 -2°; hydrogen bond N6-H···O1 1.92 Å | 0.000
2: O1-C2-N3-C4 0°; C2-N3-C4-O5 -180°; N3-C4-N6-C7 -180°; C4-N6-C7-C8 178°; N6-C7-C8-O9 1°; hydrogen bond N6-H···O1 1.97 Å | 0.009
3: O1-C2-N3-C4 -2°; C2-N3-C4-O5 -176°; N3-C4-N6-C7 -173°; C4-N6-C7-C8 74°; N6-C7-C8-O9 -172°; hydrogen bond N6-H···O1 1.93 Å | 0.049
4: O1-C2-N3-C4 179°; C2-N3-C4-O5 0°; N3-C4-N6-C7 -176°; C4-N6-C7-C8 172°; N6-C7-C8-O9 -3° | 0.130
5: O1-C2-N3-C4 -179°; C2-N3-C4-O5 2°; N3-C4-N6-C7 168°; C4-N6-C7-C8 -84°; N6-C7-C8-O9 -8° | 0.160

O=CNC(=O)NCF

1: O1-C2-N3-C4 -1°; C2-N3-C4-O5 -179°; N3-C4-N6-C7 -174°; C4-N6-C7-F8 90°; hydrogen bond N6-H···O1 1.92 Å | 0.000
2: O1-C2-N3-C4 174°; C2-N3-C4-O5 -8°; N3-C4-N6-C7 -7°; C4-N6-C7-F8 74° | 0.208

C#CCNC(=S)NB(O)O

1: C2-C3-N4-C5 -179°; C3-N4-C5-S6 0°; N4-C5-N7-B8 0°; C5-N7-B8-O9 0°; N7-B8-O9-H16 -180°; hydrogen bond N4-H···O9 1.94 Å | 0.000
2: C2-C3-N4-C5 104°; C3-N4-C5-S6 5°; N4-C5-N7-B8 2°; C5-N7-B8-O9 180°; N7-B8-O9-H16 0°; hydrogen bond N4-H···O10 1.92 Å | 0.049
3: C2-C3-N4-C5 -180°; C3-N4-C5-S6 0°; N4-C5-N7-B8 -1°; C5-N7-B8-O9 0°; N7-B8-O9-H16 179°; hydrogen bond N4-H···O9 1.96 Å | 0.080

C#CCNC(=S)NC

1: C2-C3-N4-C5 -178°; C3-N4-C5-S6 0°; N4-C5-N7-C8 -1° | 0.000
2: C2-C3-N4-C5 77°; C3-N4-C5-S6 160°; N4-C5-N7-C8 -175° | 0.014
3: C2-C3-N4-C5 -179°; C3-N4-C5-S6 -7°; N4-C5-N7-C8 175° | 0.016
4: C2-C3-N4-C5 96°; C3-N4-C5-S6 11°; N4-C5-N7-C8 -3° | 0.048
5: C2-C3-N4-C5 90°; C3-N4-C5-S6 14°; N4-C5-N7-C8 -173° | 0.051

C#CCNC(=S)NC(=C)C

1: C2-C3-N4-C5 178°; C3-N4-C5-S6 -4°; N4-C5-N7-C8 5°; C5-N7-C8-C9 31° | 0.000
2: C2-C3-N4-C5 179°; C3-N4-C5-S6 -2°; N4-C5-N7-C8 12°; C5-N7-C8-C9 -145° | 0.127
3: C2-C3-N4-C5 -177°; C3-N4-C5-S6 1°; N4-C5-N7-C8 -14°; C5-N7-C8-C9 147° | 0.127
4: C2-C3-N4-C5 134°; C3-N4-C5-S6 -154°; N4-C5-N7-C8 48°; C5-N7-C8-C9 6° | 0.180